Conformers of NC1C=CCC=C1, computed (isolated molecules, atoms numbered as in the SMILES, hydrogens last, from a machine-learned potential, ±0.004 eV)

conformer: shape | ΔE (eV)
- 1: H8-N1-C2-C3 -55° | 0.000
- 2: H8-N1-C2-C3 -177° | 0.101